# Isomers (calculated, gas phase, 298.15 K)

## C10H16O3 (±1 kJ/mol)

isomer: relative enthalpy (kJ/mol)
O=C(O)[C@@H]1C[C@@H]2CCCC[C@@H]2CO1: 33
O=C(O)[C@@H]1C[C@H]2CCCC[C@@H]2CO1: 25
O=C(O)[C@@H]1C[C@H]2CCCC[C@H]2CO1: 12
O=C(O)[C@@H]1C[C@@H]2CCCC[C@H]2CO1: 0

## C8H7NO4 (±1 kJ/mol)

O=[N+]([O-])[C@@H]1O[C@H]1Oc1ccccc1: 0
O=[N+]([O-])[C@@H]1O[C@@H]1Oc1ccccc1: 9

## C7H5NO5 (±2 kJ/mol)

O=C(O)c1cc(O)cc([N+](=O)[O-])c1: 5
O=C(O)c1cccnc1C(=O)OO: 0